**Calculated geometry (gas phase, Å, at the energy minimum)**

26
C11H13NO
H -1.388 -1.696 -0.569
C 1.326 1.125 0.160
H 0.353 0.693 2.777
H -1.604 2.001 -3.823
H 2.117 -0.598 3.972
C -0.710 1.301 -2.018
C 1.506 -1.066 3.202
C 0.965 -0.032 2.235
O 1.705 1.966 -0.627
C 0.099 -0.632 1.127
H 2.425 1.606 1.946
C -1.433 -0.877 -1.272
H -0.096 2.175 -1.886
C -1.560 1.189 -3.110
C -2.349 0.059 -3.297
H -0.940 -0.757 1.430
H -3.005 -0.017 -4.151
H 0.699 -1.606 3.698
H 2.859 0.078 1.180
H 2.125 -1.793 2.675
N 0.201 0.333 0.040
C -0.639 0.259 -1.087
C -2.280 -0.972 -2.370
H 0.486 -1.610 0.818
H -2.883 -1.860 -2.496
C 2.022 0.730 1.446

Structure: C[C@H]1CC(=O)N(c2ccccc2)C1

47
C13H27NO4S2
N 1.667 1.195 1.353
C 0.874 -2.558 -2.043
O 0.991 -1.516 -2.974
H -0.814 1.547 2.185
C -1.820 0.899 -1.484
C -1.186 0.015 0.760
H -3.075 -0.935 3.566
C -2.161 0.304 -2.830
S 1.861 -2.344 -0.544
H -3.031 -0.346 -2.747
O -1.522 -0.191 -0.626
H 1.787 -1.000 -2.792
H -2.657 1.489 -1.101
H -1.320 -0.277 -3.203
S 3.371 0.707 -0.695
H 2.411 1.829 1.609
H -1.897 0.365 3.541
H 4.472 -1.367 -0.909
H -1.531 2.140 0.706
H 1.213 -3.511 -2.455
C -0.783 1.452 1.099
H 0.754 -0.312 -0.877
H -4.502 0.033 1.872
O 3.810 2.004 -0.249
H -3.895 0.522 0.297
H 0.303 -0.959 2.021
H -1.379 -1.304 3.298
H -0.177 -2.638 -1.765
C -2.421 -0.435 1.580
H 5.454 0.045 -1.421
H -2.657 -1.425 1.179
C 0.599 1.929 0.662
C 1.126 -0.786 0.030
H 5.243 -0.298 0.317
H 2.871 -0.485 1.296
H 0.696 2.976 0.945
H -0.960 1.566 -1.582
C -2.165 -0.585 3.078
C 2.218 0.090 0.631
O 2.752 0.595 -1.995
H -0.469 -1.983 0.810
H -2.385 1.097 -3.543
C -0.047 -0.992 0.990
H 0.721 1.893 -0.424
H -3.483 1.458 1.743
C 4.782 -0.356 -0.665
C -3.640 0.452 1.352

Structure: CCO[C@]1(C(C)C)CCN[C@H](S(C)(=O)=O)[C@@H](SCO)C1